Computed isomers (isolated molecules, 298.15 K):

C17H23F3OS (±0.014 eV):

isomer: ΔH relative to the lowest isomer listed (eV)
C[C@@](CCO[C@H]1CCCSC1)(CC(F)(F)F)c1ccccc1: 0.014
C[C@@](CCO[C@@H]1CCCSC1)(CC(F)(F)F)c1ccccc1: 0.000

C7H10N2O (±0.009 eV):

N#CC/C(=N/O)C1CCC1: 0.058
N#CC/C(=N\O)C1CCC1: 0.000

C9H14O2 (±0.02 eV):

CC(=O)C/C=C(/C)CC(C)=O: 0.000
C#CCC(=O)C[C@@H](O)C(C)C: 1.367
COC(=O)/C(C)=C/C1CCC1: 0.672
C=CC(CC#CC)(OC)OC: 2.617
C=CCC/C(O)=C/CC(C)=O: 0.586
CC(=O)/C=C/[C@@H](O)C1CCC1: 1.049
C#CCCC(=O)C[C@@H](O)CC: 1.346
C=C[C@@H](O)CC(=O)CC1CC1: 1.240
C=CC/C=C(\O)CCC(C)=O: 0.609
CC(=O)CC/C(O)=C/C1CC1: 0.845
C#CC(CC1CC1)(OC)OC: 3.210
C=C[C@@H](O)/C=C/C(=O)C(C)C: 0.901

C11H11ClN2O3 (±0.03 eV):

C[C@@](CO)(NO)c1cncc(C#CCl)c1C=O: 3.413
CC(=O)N/C=N\OC(=O)Cc1ccc(Cl)cc1: 0.000